Heats of reaction (computed, isolated molecules, 298.15 K, machine-learned potential, ±3 kJ/mol)

reaction	type	reaction enthalpy (kJ/mol)	ΔG (kJ/mol)
NCCOC(=O)NCN + methane, C -> ethylamine, CCN + COC(=O)NCN	exchange of groups with methane	23	14
NCCOC(=O)NCN + water, O -> NCCOC(=O)O + NCN	hydrolysis of the C(=O)-N bond	36	33
ONC1CCCSCC1 + chlorine, ClCl -> ONC1CCSCCC1Cl + hydrogen chloride, Cl	chlorination of a saturated carbon	-122	-120
ONC1CCCSCC1 + hydrogen peroxide, OO -> O=S1CCCC(NO)CC1 + water, O	oxidation of the sulfur atom with hydrogen peroxide	-219	-213
O=C(CF)NCC1CC1 + hydrogen, [H][H] -> CCCCNC(=O)CF	opening of the three-membered ring with hydrogen	-151	-117
O=C(CF)NCC1CC1 + chlorine, ClCl -> O=C(NCC1CC1)C(F)Cl + hydrogen chloride, Cl	chlorination of a saturated carbon	-113	-110
2-carboxymethylfuran, O=C(O)Cc1ccco1 + methanol, CO -> COC(=O)Cc1ccco1 + water, O	esterification with methanol	-21	-15
2-carboxymethylfuran, O=C(O)Cc1ccco1 + chlorine, ClCl -> O=C(O)Cc1occc1Cl + hydrogen chloride, Cl	chlorination of the aromatic ring	-112	-110
N#CCC1CCCC1=O + methanol, CO -> COC1(O)CCCC1CC#N	addition of methanol to the carbonyl group	-36	20
N#CCC1CCCC1=O + hydrogen cyanide, C#N -> N#CCC1CCCC1(O)C#N	addition of hydrogen cyanide to the carbonyl group	-39	7
CC1CCCC(C#N)O1 + water, O -> CC1CCCC(C(N)=O)O1	addition of water to the C≡N bond	-92	-45
CC1CCCC(C#N)O1 + chlorine, ClCl -> CC1(Cl)CCCC(C#N)O1 + hydrogen chloride, Cl	chlorination of a saturated carbon	-140	-137
FCC1C=C1 + water, O -> OC1CC1CF	addition of water to the C=C bond	-143	-94
FCC1C=C1 + hydrogen chloride, Cl -> FCC1CC1Cl	addition of hydrogen chloride to the C=C bond	-157	-111
CSBCCN + chlorine, ClCl -> CSBC(Cl)CN + hydrogen chloride, Cl	chlorination of a saturated carbon	-126	-123
CSBCCN + chlorine, ClCl -> CSBCC(N)Cl + hydrogen chloride, Cl	chlorination of a saturated carbon	-155	-153
C=CCCC(=O)OC + water, O -> COC(=O)CCC(C)O	addition of water to the C=C bond	-57	-6
C=CCCC(=O)OC + hydrogen bromide, Br -> COC(=O)CCC(C)Br	addition of hydrogen bromide to the C=C bond	-87	-40
O=C1CC(O)CCN1S + chlorine, ClCl -> O=C1CC(O)C(Cl)CN1S + hydrogen chloride, Cl	chlorination of a saturated carbon	-127	-124
O=C1CC(O)CCN1S + chlorine, ClCl -> O=C1C(Cl)C(O)CCN1S + hydrogen chloride, Cl	chlorination of a saturated carbon	-115	-112
CC(=O)NCC(N)O + chlorine, ClCl -> CC(=O)NCC(N)(O)Cl + hydrogen chloride, Cl	chlorination of a saturated carbon	-153	-149
CC(=O)NCC(N)O + water, O -> acetic acid, CC(=O)O + NCC(N)O	hydrolysis of the C(=O)-N bond	26	20
CN1CCC(Cl)CC1 + chlorine, ClCl -> ClCN1CCC(Cl)CC1 + hydrogen chloride, Cl	chlorination of a saturated carbon	-142	-140
CN1CCC(Cl)CC1 + water, O -> CN1CCC(O)CC1 + hydrogen chloride, Cl	exchange of chlorine for hydroxyl	24	26